Calculated isomers of C9H18ClNOS (gas phase, 298.15 K, ±2 kJ/mol)

| isomer | enthalpy above the lowest of these (kJ/mol) |
| --- | --- |
| CS[C@@]1(Cl)O[C@@H](C)CC[C@H](N)[C@H]1C | 12.4 |
| CS[C@@H](CO)[C@@H]1C[C@H](Cl)C[C@H]1CN | 0.0 |